Bond lengths and angles of CO[C@@H]1C[C@@H]2[C@@H](C(=O)O)C[C@@H](Cl)CS[C@@H]2C1 (computed, isolated molecules, atoms numbered as in the SMILES, hydrogens last)

bond: length (Å)
- C1-O2: 1.411
- O2-C3: 1.407
- C3-C4: 1.525
- C4-C5: 1.526
- C5-C6: 1.520
- C6-C7: 1.511
- C7=O8: 1.203
- C7-O9: 1.350
- C6-C10: 1.547
- C10-C11: 1.521
- C11-Cl12: 1.804
- C11-C13: 1.516
- C13-S14: 1.804
- S14-C15: 1.811
- C15-C16: 1.544
- C16-C3: 1.525
- C15-C5: 1.550

angle: value (degrees)
- C1-O2-C3: 112.6
- O2-C3-C4: 115.8
- O2-C3-C16: 109.0
- C4-C3-C16: 103.2
- C3-C4-C5: 102.0
- C4-C5-C6: 114.2
- C4-C5-C15: 103.9
- C6-C5-C15: 116.4
- C5-C6-C7: 109.8
- C5-C6-C10: 114.2
- C7-C6-C10: 107.3
- C6-C7-O8: 126.2
- C6-C7-O9: 111.3
- O8-C7-O9: 122.4